**Computed electron affinities of radicals (gas phase, 298.15 K, ±0.7 kcal/mol)**

radical: anion; electron affinity (kcal/mol)
- O=C(NC1NCC(C(=O)Nc2cnccn2)CS1)[C]1CN1: O=C(NC1NCC(C(=O)Nc2cnccn2)CS1)[C-]1CN1; 49.0
- O=C([N]c1cnc[nH]1)N1CCCC1: O=C([N-]c1cnc[nH]1)N1CCCC1; 51.5
- O=C(Nc1cnccn1)C1CNC(NC(=O)C2C[N]2)SC1: O=C(Nc1cnccn1)C1CNC(NC(=O)C2C[N-]2)SC1; 52.6
- O=C(NC1=CN=C[N]1)N1CCCC1: O=C(Nc1cnc[n-]1)N1CCCC1; 55.9
- O=C(Nc1cnccn1)C1C[N]C(NC(=O)C2CN2)SC1: O=C(Nc1cnccn1)C1C[N-]C(NC(=O)C2CN2)SC1; 57.9
- O=C(Nc1cnc2nncnc2c1)[C]1CCCSC1: O=C(Nc1cnc2nncnc2c1)[C-]1CCCSC1; 58.1
- O=C(Nc1cnccn1)[C]1CNC(NC(=O)C2CN2)SC1: O=C(Nc1cnccn1)[C-]1CNC(NC(=O)C2CN2)SC1; 60.5
- O=C([N]c1cnc(Cl)o1)N1CCCC(C(F)(F)F)SC1: O=C([N-]c1cnc(Cl)o1)N1CCCC(C(F)(F)F)SC1; 70.0
- [O]c1cncc(NC(=O)C2COc3nnncc32)c1: O=C(Nc1cncc([O-])c1)C1COc2nnncc21; 71.9
- O=C(Nc1cncc(O)c1)[C]1COc2nnncc21: O=C(Nc1cncc(O)c1)[C-]1COc2nnncc21; 72.6
- O=C([N]c1cncc(B(O)O)c1)c1ccco1: O=C([N-]c1cncc(B(O)O)c1)c1ccco1; 74.0
- O=C(Nc1cncc2c1[N]C=C2)n1nnc(Cl)n1: O=C(Nc1cncc2cc[n-]c12)n1nnc(Cl)n1; 78.1
- [O]c1cc(Cl)c(NC(=O)c2nnno2)cn1: O=C(Nc1cnc([O-])cc1Cl)c1nnno1; 78.5
- [O]B(O)c1cncc(NC(=O)c2ccco2)c1: O=C(Nc1cncc(B([O-])O)c1)c1ccco1; 79.9
- O=C([N]c1cnccn1)C1CNC(NC(=O)C2CN2)SC1: O=C([N-]c1cnccn1)C1CNC(NC(=O)C2CN2)SC1; 80.9
- O=C(Nc1cnccn1)C1CNC([N]C(=O)C2CN2)SC1: O=C(Nc1cnccn1)C1CNC([N-]C(=O)C2CN2)SC1; 82.5
- O=C([N]c1cncc2cc[nH]c12)n1nnc(Cl)n1: O=C([N-]c1cncc2cc[nH]c12)n1nnc(Cl)n1; 86.1
- O=C([N]c1cncc(O)c1)C1COc2nnncc21: O=C([N-]c1cncc(O)c1)C1COc2nnncc21; 87.2
- O=C([N]c1cnc(O)cc1Cl)c1nnno1: O=C([N-]c1cnc(O)cc1Cl)c1nnno1; 88.2
- O=C([N]c1cnc2nncnc2c1)C1CCCSC1: O=C([N-]c1cnc2nncnc2c1)C1CCCSC1; 89.3